**Proton affinities of CC(C)(C)c1ccc(CN)[nH]1 (computed, isolated molecules, 298.15 K, from a machine-learned potential, ±0.02 eV)**

| ion formed | atom | proton affinity (eV) |
| --- | --- | --- |
| CC(C)(C)c1ccc(C[NH3+])[nH]1 | N | 9.584 |